## Conformers, calculated (gas phase, atoms numbered as in the SMILES, hydrogens last, ±0.004 eV)

### O/C=C(/O)Cc1ccccc1

{"conformer": "1", "shape": "H12-O1-C2-C3 -175°; C2-C3-O4-H14 -145°; C2-C3-C5-C6 126°; C3-C5-C6-C7 106°", "relative_energy_ev": 0.000}
{"conformer": "2", "shape": "H12-O1-C2-C3 0°; C2-C3-O4-H14 0°; C2-C3-C5-C6 -1°; C3-C5-C6-C7 90°", "relative_energy_ev": 0.031}
{"conformer": "3", "shape": "H12-O1-C2-C3 -4°; C2-C3-O4-H14 138°; C2-C3-C5-C6 -125°; C3-C5-C6-C7 59°", "relative_energy_ev": 0.038}
{"conformer": "4", "shape": "H12-O1-C2-C3 26°; C2-C3-O4-H14 -3°; C2-C3-C5-C6 -55°; C3-C5-C6-C7 122°", "relative_energy_ev": 0.040}
{"conformer": "5", "shape": "H12-O1-C2-C3 141°; C2-C3-O4-H14 -6°; C2-C3-C5-C6 101°; C3-C5-C6-C7 91°", "relative_energy_ev": 0.045}

### O/C=C(\O)Cc1ccco1

{"conformer": "1", "shape": "H11-O1-C2-C3 1°; C2-C3-O4-H13 -150°; C2-C3-C5-C6 120°; C3-C5-C6-C7 -117°", "relative_energy_ev": 0.000}
{"conformer": "2", "shape": "H11-O1-C2-C3 1°; C2-C3-O4-H13 -148°; C2-C3-C5-C6 127°; C3-C5-C6-C7 101°", "relative_energy_ev": 0.019}
{"conformer": "3", "shape": "H11-O1-C2-C3 -143°; C2-C3-O4-H13 1°; C2-C3-C5-C6 -116°; C3-C5-C6-C7 -111°", "relative_energy_ev": 0.078}

### OC/C(O)=C/Cc1ccccc1

{"conformer": "1", "shape": "H13-O1-C2-C3 70°; O1-C2-C3-O4 46°; C2-C3-O4-H16 -20°; C3-C5-C6-C7 103°; C5-C6-C7-C8 110°; hydrogen bond O4-H···O1 2.19 Å", "relative_energy_ev": 0.000}
{"conformer": "2", "shape": "H13-O1-C2-C3 -68°; O1-C2-C3-O4 -46°; C2-C3-O4-H16 17°; C3-C5-C6-C7 112°; C5-C6-C7-C8 109°; hydrogen bond O4-H···O1 2.20 Å", "relative_energy_ev": 0.003}
{"conformer": "3", "shape": "H13-O1-C2-C3 -69°; O1-C2-C3-O4 -45°; C2-C3-O4-H16 18°; C3-C5-C6-C7 121°; C5-C6-C7-C8 97°; hydrogen bond O4-H···O1 2.19 Å", "relative_energy_ev": 0.007}
{"conformer": "4", "shape": "H13-O1-C2-C3 -50°; O1-C2-C3-O4 56°; C2-C3-O4-H16 175°; C3-C5-C6-C7 32°; C5-C6-C7-C8 60°", "relative_energy_ev": 0.040}
{"conformer": "5", "shape": "H13-O1-C2-C3 50°; O1-C2-C3-O4 -57°; C2-C3-O4-H16 176°; C3-C5-C6-C7 5°; C5-C6-C7-C8 86°", "relative_energy_ev": 0.048}

### OC/C(O)=C/c1ccccc1

{"conformer": "1", "shape": "H12-O1-C2-C3 69°; O1-C2-C3-O4 43°; C2-C3-O4-H15 -16°; C3-C5-C6-C7 2°; hydrogen bond O4-H···O1 2.15 Å", "relative_energy_ev": 0.000}
{"conformer": "2", "shape": "H12-O1-C2-C3 160°; O1-C2-C3-O4 -41°; C2-C3-O4-H15 21°; C3-C5-C6-C7 175°; hydrogen bond O4-H···O1 2.04 Å", "relative_energy_ev": 0.043}
{"conformer": "3", "shape": "H12-O1-C2-C3 51°; O1-C2-C3-O4 -58°; C2-C3-O4-H15 172°; C3-C5-C6-C7 139°", "relative_energy_ev": 0.046}
{"conformer": "4", "shape": "H12-O1-C2-C3 -65°; O1-C2-C3-O4 173°; C2-C3-O4-H15 172°; C3-C5-C6-C7 138°", "relative_energy_ev": 0.066}
{"conformer": "5", "shape": "H12-O1-C2-C3 178°; O1-C2-C3-O4 180°; C2-C3-O4-H15 173°; C3-C5-C6-C7 -43°", "relative_energy_ev": 0.105}

### OC/C(O)=C\c1ccccc1

{"conformer": "1", "shape": "H12-O1-C2-C3 75°; O1-C2-C3-O4 36°; C2-C3-O4-H15 -15°; C3-C5-C6-C7 142°; hydrogen bond O4-H···O1 2.06 Å", "relative_energy_ev": 0.000}
{"conformer": "2", "shape": "H12-O1-C2-C3 47°; O1-C2-C3-O4 -49°; C2-C3-O4-H15 177°; C3-C5-C6-C7 43°", "relative_energy_ev": 0.071}
{"conformer": "3", "shape": "H12-O1-C2-C3 73°; O1-C2-C3-O4 41°; C2-C3-O4-H15 -17°; C3-C5-C6-C7 -90°; hydrogen bond O4-H···O1 2.12 Å", "relative_energy_ev": 0.082}
{"conformer": "4", "shape": "H12-O1-C2-C3 -165°; O1-C2-C3-O4 46°; C2-C3-O4-H15 -24°; C3-C5-C6-C7 53°; hydrogen bond O4-H···O1 2.09 Å", "relative_energy_ev": 0.085}

### OC/C=C(/O)CC(F)(F)F

{"conformer": "1", "shape": "H11-O1-C2-C3 60°; O1-C2-C3-C4 -109°; C3-C4-O5-H15 -3°; C3-C4-C6-C7 89°; C4-C6-C7-F8 57°", "relative_energy_ev": 0.000}
{"conformer": "2", "shape": "H11-O1-C2-C3 -54°; O1-C2-C3-C4 121°; C3-C4-O5-H15 -4°; C3-C4-C6-C7 91°; C4-C6-C7-F8 177°", "relative_energy_ev": 0.032}
{"conformer": "3", "shape": "H11-O1-C2-C3 169°; O1-C2-C3-C4 124°; C3-C4-O5-H15 -2°; C3-C4-C6-C7 89°; C4-C6-C7-F8 -64°", "relative_energy_ev": 0.059}
{"conformer": "4", "shape": "H11-O1-C2-C3 61°; O1-C2-C3-C4 18°; C3-C4-O5-H15 3°; C3-C4-C6-C7 -100°; C4-C6-C7-F8 62°", "relative_energy_ev": 0.076}
{"conformer": "5", "shape": "H11-O1-C2-C3 -50°; O1-C2-C3-C4 119°; C3-C4-O5-H15 -155°; C3-C4-C6-C7 108°; C4-C6-C7-F8 58°", "relative_energy_ev": 0.089}